**Enthalpies of homolysis of CN(C)CC=CC(N)=O, computed (isolated molecules, 298.15 K, from a machine-learned potential, ±2 kJ/mol)**

bond,radicals formed,enthalpy of homolysis (kJ/mol)
C-N,C[N]C + [CH2]C=CC(N)=O,265.1
C-H,CN(C)[CH]C=CC(N)=O + [H] (hydrogen atom),311.8
C-N,[CH3] (methyl radical) + C[N]CC=CC(N)=O,328.2
C-H,[CH2]N(C)CC=CC(N)=O + [H] (hydrogen atom),388.8
C-C,[CH2]N(C)C + [CH]=CC(N)=O,390.9
C-N,CN(C)CC=C[C]=O + [NH2] (amino radical),409.8
C-C,[CH]=CCN(C)C + N[C]=O,418.0
C-H,CN(C)C[C]=CC(N)=O + [H] (hydrogen atom),446.8
C-H,CN(C)CC=[C]C(N)=O + [H] (hydrogen atom),463.0
N-H,CN(C)CC=CC([NH])=O + [H] (hydrogen atom),466.0